Deprotonation enthalpies, computed (gas phase, 298.15 K, from a machine-learned potential, ±2 kJ/mol)

**CC(=O)C=NOC(=O)C[Si](C)(C)C**

ion formed: atom, deprotonation enthalpy (kJ/mol)
- CC(=O)C=NOC(=O)[CH-][Si](C)(C)C: C, 1454
- [CH2-]C(=O)C=NOC(=O)C[Si](C)(C)C: C, 1472

**O=C(O)CC=[O+][O-]**

- O=C([O-])CC=[O+][O-]: O, 1387